# Geometry, computed (gas phase, Å, at the energy minimum)

19
C9H8O2
H 0.6489 2.4972 5.3138
H 0.4867 -1.8730 -2.1580
H -1.3933 0.2736 -1.0268
C -2.3788 -2.0326 -3.5889
C 0.5240 0.0094 -0.1727
C -0.6567 -0.5261 -0.9293
C 1.1397 1.6684 3.2642
H -1.1432 -1.2848 -0.3136
H -3.2272 -2.4093 -4.1035
O -0.8914 0.6142 1.6426
O 1.6607 -0.0008 -0.5886
H 0.2289 -0.3062 -2.8789
C -0.2541 -1.0846 -2.2886
C 0.8801 2.1089 4.3535
H 2.1831 0.3274 2.0106
H 1.9155 1.8911 1.3133
C 0.2356 0.6011 1.2165
C -1.4088 -1.6082 -3.0137
C 1.4502 1.1342 1.9481

Structure: C#CCCC(=O)C(=O)CC#C

18
C8H7NO2
H -0.7463 -2.4932 -0.0043
H -1.0030 2.5875 -1.7145
H -0.0686 1.6175 -2.8154
C 0.0567 -3.3055 2.9945
C 0.5197 1.4271 -0.7695
C 0.1257 -0.6569 0.7013
H 0.1376 -0.0258 1.5924
C -0.7616 -1.8803 0.8966
H 1.1678 -0.9387 0.5403
C -0.3214 0.1800 -0.4592
N 1.5382 4.3114 -2.4517
C -0.3258 -2.6745 2.0421
O -1.2835 -0.0609 -1.1527
H 0.3846 -3.8691 3.8320
O 1.4957 1.6919 -0.1177
C 0.0121 2.2560 -1.9357
C 0.8678 3.4010 -2.2157
H -1.7960 -1.5677 1.0371

Structure: C#CCCC(=O)C(=O)CC#N